Electron affinities of radicals, computed (gas phase, 298.15 K, ±3 kJ/mol):

radical	anion	electron affinity (kJ/mol)
COC1(S(=O)(=O)c2nc(C([NH])=O)no2)CCCC2CCC21O	COC1(S(=O)(=O)c2nc(C([NH-])=O)no2)CCCC2CCC21O	344